Computed geometry (isolated molecules, Å, at the energy minimum)

19
C5H8O4S2
O -1.19 1.87 -0.82
O 1.29 0.50 0.40
C 2.75 -0.40 2.13
O 3.19 -1.21 1.37
H -0.25 -1.39 -1.66
C 0.39 -0.44 0.15
O -1.42 0.81 -3.06
H 2.21 1.64 1.78
C 1.73 0.66 1.74
H -2.67 -0.39 -0.02
C 0.03 -0.41 -1.30
C -2.77 -0.18 -1.08
H 0.89 0.63 2.44
H -2.87 -1.10 -1.66
S -1.35 0.70 -1.64
S -0.28 -1.45 1.24
H -3.61 0.48 -1.27
H 3.07 -0.34 3.18
H 0.84 0.01 -1.89
SMILES: CS(=O)(=O)CC(=S)OCC=O